Calculated conformers of CC(=O)O[C@H]1C[C@H](C(C)(C)C)C(=O)O1 (isolated molecules, atoms numbered as in the SMILES, hydrogens last, ±0.1 kcal/mol)

conformer: shape | relative energy (kcal/mol)
1: C1-C2-O4-C5 175°; C2-O4-C5-C6 163°; C6-C7-C8-C9 52° | 0.00
2: C1-C2-O4-C5 178°; C2-O4-C5-C6 85°; C6-C7-C8-C9 171° | 0.28
3: C1-C2-O4-C5 -177°; C2-O4-C5-C6 -58°; C6-C7-C8-C9 -67° | 1.63
4: C1-C2-O4-C5 175°; C2-O4-C5-C6 160°; C6-C7-C8-C9 -56° | 1.73
5: C1-C2-O4-C5 178°; C2-O4-C5-C6 79°; C6-C7-C8-C9 -177° | 2.22